Bond dissociation enthalpies, calculated (isolated molecules, 298.15 K, ±2 kJ/mol)

**CC(=O)Nc1cccnc1C#N**

bond: radicals formed; bond dissociation enthalpy (kJ/mol)
- C-C: CC(=O)Nc1[c]nccc1 + [C]#N; 530
- C-N: CC([NH])=O + N#Cc1[c]cccn1; 476
- C-H: CC(=O)Nc1c[c]cnc1C#N + [H]; 475
- C-H: CC(=O)Nc1[c]ccnc1C#N + [H]; 474
- C-H: CC(=O)Nc1cc[c]nc1C#N + [H]; 457
- N-H: CC(=O)[N]c1cccnc1C#N + [H]; 425
- C-H: [CH2]C(=O)Nc1cccnc1C#N + [H]; 410
- C-C: [CH3] + N#Cc1ncccc1N[C]=O; 376
- C-N: C[C]=O + N#Cc1ncccc1[NH]; 359

**CC(=O)Nc1cccnc1F**

- C-F: CC(=O)Nc1[c]nccc1 + [F]; 525
- C-H: CC(=O)Nc1c[c]cnc1F + [H]; 479
- C-H: CC(=O)Nc1[c]ccnc1F + [H]; 476
- C-N: CC([NH])=O + Fc1[c]cccn1; 470
- C-H: CC(=O)Nc1cc[c]nc1F + [H]; 461
- N-H: CC(=O)[N]c1cccnc1F + [H]; 417
- C-H: [CH2]C(=O)Nc1cccnc1F + [H]; 410
- C-C: [CH3] + O=[C]Nc1cccnc1F; 373
- C-N: C[C]=O + [NH]c1cccnc1F; 351

**CC(=O)Nc1cccnc1N**

- C-H: CC(=O)Nc1c[c]cnc1N + [H]; 479
- C-H: CC(=O)Nc1[c]ccnc1N + [H]; 471
- C-N: CC([NH])=O + Nc1[c]cccn1; 461
- C-H: CC(=O)Nc1cc[c]nc1N + [H]; 451
- C-N: CC(=O)Nc1[c]nccc1 + [NH2]; 435
- C-H: [CH2]C(=O)Nc1cccnc1N + [H]; 411
- N-H: CC(=O)[N]c1cccnc1N + [H]; 377
- C-C: [CH3] + Nc1ncccc1N[C]=O; 373
- N-H: CC(=O)Nc1cccnc1[NH] + [H]; 367
- C-N: C[C]=O + [NH]c1cccnc1N; 322

**CC(=O)Nc1cccnc1N[N+](=O)[O-]**

- C-H: CC(=O)Nc1c[c]cnc1N[N+](=O)[O-] + [H]; 477
- C-H: CC(=O)Nc1[c]ccnc1N[N+](=O)[O-] + [H]; 474
- C-N: CC([NH])=O + O=[N+]([O-])Nc1[c]cccn1; 467
- C-H: CC(=O)Nc1cc[c]nc1N[N+](=O)[O-] + [H]; 458
- C-N: CC(=O)Nc1[c]nccc1 + [NH][N+](=O)[O-]; 423
- N-H: CC(=O)[N]c1cccnc1N[N+](=O)[O-] + [H]; 420
- C-H: [CH2]C(=O)Nc1cccnc1N[N+](=O)[O-] + [H]; 410
- C-C: [CH3] + O=[C]Nc1cccnc1N[N+](=O)[O-]; 375
- N-H: CC(=O)Nc1cccnc1[N][N+](=O)[O-] + [H]; 367
- C-N: C[C]=O + [NH]c1cccnc1N[N+](=O)[O-]; 357
- N-N: CC(=O)Nc1cccnc1[NH] + O=[N+][O-]; 127

**CC(=O)Nc1cccnc1OC(C)=O**

- C-H: CC(=O)Nc1c[c]cnc1OC(C)=O + [H]; 477
- C-H: CC(=O)Nc1[c]ccnc1OC(C)=O + [H]; 475
- C-N: CC([NH])=O + CC(=O)Oc1[c]cccn1; 467
- C-H: CC(=O)Nc1cc[c]nc1OC(C)=O + [H]; 458
- C-H: [CH2]C(=O)Oc1ncccc1NC(C)=O + [H]; 412
- N-H: CC(=O)[N]c1cccnc1OC(C)=O + [H]; 411
- C-H: [CH2]C(=O)Nc1cccnc1OC(C)=O + [H]; 410
- C-O: CC(=O)Nc1[c]nccc1 + CC([O])=O; 408
- C-C: CC(=O)Nc1cccnc1O[C]=O + [CH3]; 386
- C-C: [CH3] + CC(=O)Oc1ncccc1N[C]=O; 372
- C-N: C[C]=O + CC(=O)Oc1ncccc1[NH]; 351
- C-O: CC(=O)Nc1cccnc1[O] + C[C]=O; 296

**CC(=O)Nc1cccnc1OO**

- C-H: CC(=O)Nc1c[c]cnc1OO + [H]; 481
- C-H: CC(=O)Nc1[c]ccnc1OO + [H]; 476
- C-N: CC([NH])=O + OOc1[c]cccn1; 475
- C-H: CC(=O)Nc1cc[c]nc1OO + [H]; 465
- N-H: CC(=O)[N]c1cccnc1OO + [H]; 413
- C-H: [CH2]C(=O)Nc1cccnc1OO + [H]; 410
- O-H: CC(=O)Nc1cccnc1O[O] + [H]; 395
- C-C: [CH3] + O=[C]Nc1cccnc1OO; 374
- C-O: CC(=O)Nc1[c]nccc1 + [O]O; 360
- C-N: C[C]=O + [NH]c1cccnc1OO; 348
- O-O: CC(=O)Nc1cccnc1[O] + [OH]; 93

**CC(=O)Nc1cccnc1OS(=O)(=O)O**

- O-H: CC(=O)Nc1cccnc1OS([O])(=O)=O + [H]; 488
- C-N: CC([NH])=O + O=S(=O)(O)Oc1[c]cccn1; 483
- C-H: CC(=O)Nc1c[c]cnc1OS(=O)(=O)O + [H]; 482
- C-H: CC(=O)Nc1[c]ccnc1OS(=O)(=O)O + [H]; 476
- C-H: CC(=O)Nc1cc[c]nc1OS(=O)(=O)O + [H]; 468
- C-O: CC(=O)Nc1[c]nccc1 + [O]S(=O)(=O)O; 446
- N-H: CC(=O)[N]c1cccnc1OS(=O)(=O)O + [H]; 429
- C-H: [CH2]C(=O)Nc1cccnc1OS(=O)(=O)O + [H]; 410
- O-S: CC(=O)Nc1cccnc1O[S](=O)=O + [OH]; 410
- C-C: [CH3] + O=[C]Nc1cccnc1OS(=O)(=O)O; 378
- C-N: C[C]=O + [NH]c1cccnc1OS(=O)(=O)O; 360
- O-S: CC(=O)Nc1cccnc1[O] + O=[S](=O)O; 263

**CC(=O)Nc1cccnc1O[N+](=O)[O-]**

- C-H: CC(=O)Nc1c[c]cnc1O[N+](=O)[O-] + [H]; 477
- C-H: CC(=O)Nc1[c]ccnc1O[N+](=O)[O-] + [H]; 475
- C-N: CC([NH])=O + O=[N+]([O-])Oc1[c]cccn1; 473
- C-H: CC(=O)Nc1cc[c]nc1O[N+](=O)[O-] + [H]; 459
- N-H: CC(=O)[N]c1cccnc1O[N+](=O)[O-] + [H]; 417
- C-H: [CH2]C(=O)Nc1cccnc1O[N+](=O)[O-] + [H]; 410
- C-O: CC(=O)Nc1[c]nccc1 + [O][N+](=O)[O-]; 382
- C-C: [CH3] + O=[C]Nc1cccnc1O[N+](=O)[O-]; 375
- C-N: C[C]=O + [NH]c1cccnc1O[N+](=O)[O-]; 356
- N-O: CC(=O)Nc1cccnc1[O] + O=[N+][O-]; 50